**Conformers of C=CC(=N)CC1CC1 (computed, gas phase, atoms numbered as in the SMILES, hydrogens last, ±0.1 kcal/mol)**

| conformer | shape | ΔE (kcal/mol) |
| --- | --- | --- |
| 1 | C1-C2-C3-N4 -180°; C2-C3-C5-C6 -175°; C3-C5-C6-C7 -151° | 0.00 |
| 2 | C1-C2-C3-N4 176°; C2-C3-C5-C6 -75°; C3-C5-C6-C7 -148° | 0.98 |
| 3 | C1-C2-C3-N4 179°; C2-C3-C5-C6 -175°; C3-C5-C6-C7 159° | 1.35 |
| 4 | C1-C2-C3-N4 177°; C2-C3-C5-C6 91°; C3-C5-C6-C7 -31° | 1.80 |
| 5 | C1-C2-C3-N4 174°; C2-C3-C5-C6 -90°; C3-C5-C6-C7 160° | 1.86 |

19
C=CC(=N)CC1CC1 conformer 1, 0.00 kcal/mol
C 0.7271 -2.9818 -0.6156
C 1.4403 -2.1031 0.0950
C 1.1135 -0.6769 0.2512
N 1.9118 0.0214 0.9672
C -0.1323 -0.1475 -0.4263
C -0.3265 1.3367 -0.3008
C -1.7212 1.8918 -0.3171
C -0.9271 1.8977 0.9595
H 1.0293 -4.0165 -0.6791
H -0.1684 -2.6981 -1.1500
H 2.3341 -2.4133 0.6203
H 1.5818 0.9844 1.0177
H -0.9972 -0.6651 -0.0000
H -0.1029 -0.4327 -1.4809
H 0.4290 1.9445 -0.7814
H -1.8874 2.8355 -0.8124
H -2.5340 1.1855 -0.3994
H -1.2057 1.1912 1.7277
H -0.5640 2.8462 1.3244

19
C=CC(=N)CC1CC1 conformer 2, 0.98 kcal/mol
C 0.2095 -2.1190 1.5730
C 0.4671 -2.1507 0.2625
C 0.8546 -0.9869 -0.5542
N 1.1654 -1.0887 -1.7934
C 0.8626 0.3833 0.0672
C -0.5360 0.9292 0.2440
C -0.7574 2.4098 0.1343
C -1.2352 1.4907 -0.9585
H -0.0573 -3.0180 2.1091
H 0.2606 -1.2019 2.1424
H 0.4070 -3.0934 -0.2711
H 1.0900 -2.0607 -2.0956
H 1.3850 0.3642 1.0261
H 1.4195 1.0359 -0.6039
H -1.1589 0.4051 0.9557
H -1.4990 2.8627 0.7742
H 0.1048 3.0269 -0.0708
H -0.6843 1.4825 -1.8875
H -2.2977 1.3288 -1.0534

19
C=CC(=N)CC1CC1 conformer 3, 1.35 kcal/mol
C 0.9519 -2.2019 1.8378
C 1.4977 -1.8246 0.6784
C 1.1017 -0.6369 -0.1010
N 1.6780 -0.3149 -1.1977
C -0.0072 0.2330 0.4343
C -0.4106 1.3450 -0.4898
C -1.7699 1.9613 -0.3251
C -1.4695 1.0882 -1.5160
H 1.3008 -3.0840 2.3537
H 0.1507 -1.6435 2.2999
H 2.3024 -2.4128 0.2500
H 2.4096 -0.9913 -1.4168
H 0.3141 0.6340 1.4008
H -0.8767 -0.3965 0.6462
H 0.3906 2.0029 -0.7912
H -2.4137 1.5579 0.4434
H -1.8723 3.0228 -0.4891
H -1.9098 0.1018 -1.5372
H -1.3678 1.5597 -2.4807

19
C=CC(=N)CC1CC1 conformer 4, 1.80 kcal/mol
C -0.2167 -1.6564 1.8833
C -0.7904 -1.7563 0.6807
C -1.1372 -0.6267 -0.1950
N -1.6339 -0.9252 -1.3392
C -0.8960 0.7913 0.2632
C 0.4635 1.3491 -0.1182
C 1.6879 0.4890 -0.2422
C 1.0673 1.1003 -1.4702
H 0.0101 -2.5397 2.4616
H 0.0522 -0.7026 2.3147
H -1.0350 -2.7257 0.2660
H -1.8472 -0.0743 -1.8595
H -1.0191 0.8562 1.3448
H -1.6696 1.4203 -0.1817
H 0.6353 2.3394 0.2824
H 2.6251 0.8920 0.1103
H 1.5728 -0.5760 -0.1125
H 0.5500 0.4268 -2.1378
H 1.5810 1.9185 -1.9507